Distorted molecules: computed positions (Å), relaxed positions (Å), forces (eV/Å, ±0.009) and work on the way back, half of force times distance (eV); atoms in the order of the SMILES, hydrogens last

N[C@@H](O)/C=C\C(=O)[SiH3]

atom,x (Å),y (Å),z (Å),x0 (Å),y0 (Å),z0 (Å),Fx (eV/Å),Fy (eV/Å),Fz (eV/Å),work (eV)
N1,-0.113,2.049,-2.199,-0.064,2.063,-2.226,2.490,-2.910,-3.168,0.083
C2,0.447,1.082,-1.159,0.384,1.141,-1.226,-4.402,1.229,-2.801,0.269
O3,1.612,1.529,-0.717,1.650,1.534,-0.710,2.483,-0.186,1.026,0.050
C4,-0.602,1.035,-0.063,-0.639,1.088,-0.119,-0.009,9.412,-8.701,0.493
C5,-0.779,0.282,0.841,-0.736,0.124,0.811,5.024,-11.147,5.020,0.913
C6,0.058,-1.062,1.000,0.157,-1.049,0.884,5.785,3.930,-3.743,0.529
O7,1.342,-1.069,0.486,1.281,-1.049,0.387,-5.846,0.037,2.333,0.063
Si8,-0.478,-2.606,1.741,-0.420,-2.674,1.727,4.725,-3.743,-3.263,0.287
H9,0.568,2.099,-3.154,0.590,2.069,-2.996,-2.336,-0.087,3.832,0.278
H10,-0.278,2.957,-1.857,-0.074,3.000,-1.841,0.254,1.120,0.595,0.055
H11,0.419,0.073,-1.621,0.474,0.155,-1.687,0.609,0.532,-0.025,0.039
H12,1.866,0.761,-0.193,1.962,0.778,-0.195,1.028,0.005,0.574,0.049
H13,-1.389,1.851,-0.080,-1.357,1.899,-0.102,1.159,-0.580,-0.462,0.010
H14,-1.526,0.263,1.421,-1.538,0.165,1.537,-5.544,0.394,4.429,0.271
H15,0.662,-3.161,2.485,0.706,-3.196,2.515,-0.017,0.142,0.222,0.000
H16,-1.482,-2.367,2.458,-1.593,-2.431,2.590,-5.347,1.119,3.834,0.514
H17,-0.768,-3.674,0.701,-0.781,-3.614,0.652,-0.056,0.733,0.299,0.015

Sum of the work: 3.920 eV. Energy above the relaxed shape: 3.827 eV

S/C=C/C=C/C=C\Br

atom,x (Å),y (Å),z (Å),x0 (Å),y0 (Å),z0 (Å),Fx (eV/Å),Fy (eV/Å),Fz (eV/Å),work (eV)
S1,-2.985,1.519,2.755,-3.006,1.500,2.745,-0.509,0.451,-0.020,0.001
C2,-1.730,0.553,2.108,-1.697,0.530,2.124,0.804,-1.329,0.943,0.036
C3,-1.141,0.593,0.920,-1.119,0.626,0.915,-0.286,1.646,-1.356,0.027
C4,-0.039,-0.216,0.509,-0.037,-0.232,0.499,0.362,-1.606,1.357,0.006
C5,0.547,-0.158,-0.687,0.552,-0.151,-0.713,0.340,0.628,-1.368,0.021
C6,1.644,-1.016,-1.103,1.630,-1.021,-1.117,-0.892,-0.289,1.818,-0.006
C7,2.231,-1.045,-2.271,2.261,-1.015,-2.298,1.648,-0.247,-1.956,0.047
Br8,1.854,0.165,-3.678,1.846,0.174,-3.698,-0.070,-0.079,0.046,-0.001
H9,-3.182,2.265,1.652,-3.157,2.269,1.661,0.004,-0.072,0.173,0.001
H10,-1.339,-0.208,2.799,-1.358,-0.212,2.837,-0.404,0.384,-0.022,0.003
H11,-1.460,1.381,0.210,-1.464,1.371,0.208,0.142,-0.549,0.273,0.002
H12,0.320,-0.997,1.236,0.308,-0.979,1.207,-0.352,0.839,-0.677,0.019
H13,0.204,0.587,-1.430,0.211,0.591,-1.425,0.173,-0.485,0.513,0.001
H14,2.008,-1.759,-0.387,1.969,-1.761,-0.400,-0.170,0.207,-0.076,0.004
H15,3.067,-1.717,-2.545,3.061,-1.693,-2.545,-0.789,0.498,0.351,0.008

Sum of the work: 0.171 eV. Energy above the relaxed shape: 0.170 eV

NC[C@H]1C=C[C@@H](CC(=O)O)C=C1

atom,x (Å),y (Å),z (Å),x0 (Å),y0 (Å),z0 (Å),Fx (eV/Å),Fy (eV/Å),Fz (eV/Å),work (eV)
N1,-0.076,1.808,1.276,-0.076,1.808,1.276,0.014,0.017,-0.010,0.000
C2,0.473,2.310,0.010,0.473,2.310,0.010,-0.033,-0.015,-0.006,0.000
C3,0.570,1.225,-1.077,0.570,1.225,-1.077,0.002,-0.004,0.026,0.000
C4,1.576,0.163,-0.750,1.576,0.163,-0.750,0.021,0.010,0.006,0.000
C5,1.282,-1.130,-0.633,1.282,-1.130,-0.633,0.013,0.065,0.032,0.000
C6,-0.102,-1.689,-0.780,-0.102,-1.689,-0.780,-0.077,2.488,2.192,0.000
C7,-0.603,-2.330,0.549,-0.603,-2.330,0.549,0.016,0.079,0.104,0.000
C8,-0.789,-1.222,1.545,-0.789,-1.222,1.545,-0.052,-0.031,-0.016,0.000
O9,-1.836,-0.642,1.719,-1.836,-0.642,1.719,0.027,-0.008,0.000,0.000
O10,0.367,-0.851,2.108,0.367,-0.851,2.108,0.012,0.022,0.010,0.000
C11,-1.071,-0.654,-1.269,-1.071,-0.654,-1.269,-0.012,0.094,0.036,0.000
C12,-0.774,0.640,-1.392,-0.774,0.640,-1.392,-0.044,-0.014,-0.010,0.000
H13,-0.145,2.574,1.934,-0.145,2.574,1.934,-0.002,0.001,0.001,0.000
H14,-1.024,1.470,1.135,-1.024,1.470,1.135,-0.007,-0.005,-0.004,0.000
H15,-0.123,3.135,-0.396,-0.123,3.135,-0.396,0.009,-0.007,0.010,0.000
H16,1.473,2.697,0.205,1.473,2.697,0.205,0.016,0.003,0.006,0.000
H17,0.921,1.761,-1.966,0.921,1.761,-1.966,0.007,0.008,-0.014,0.000
H18,2.598,0.493,-0.601,2.598,0.493,-0.601,-0.003,-0.003,-0.003,0.000
H19,2.066,-1.833,-0.376,2.066,-1.833,-0.376,0.001,-0.005,-0.005,0.000
H20,-0.075,-2.445,-1.446,-0.072,-2.511,-1.503,0.094,-2.669,-2.336,0.155
H21,0.135,-3.048,0.905,0.135,-3.048,0.905,-0.001,0.000,-0.006,0.000
H22,-1.556,-2.826,0.383,-1.556,-2.826,0.383,-0.019,-0.010,-0.007,0.000
H23,0.325,0.126,2.203,0.325,0.126,2.203,0.002,-0.014,-0.001,0.000
H24,-2.075,-0.994,-1.495,-2.075,-0.994,-1.495,0.003,0.000,-0.007,0.000
H25,-1.540,1.329,-1.734,-1.540,1.329,-1.734,0.014,-0.003,0.002,0.000

Sum of the work: 0.155 eV. Energy above the relaxed shape: 0.141 eV

NC[C@H]1C=C[C@@H](C(N)=O)C=C1

atom,x (Å),y (Å),z (Å),x0 (Å),y0 (Å),z0 (Å),Fx (eV/Å),Fy (eV/Å),Fz (eV/Å),work (eV)
N1,-1.712,0.303,1.140,-1.702,0.304,1.135,1.116,0.376,-0.800,0.008
C2,-1.201,1.669,0.896,-1.212,1.664,0.898,-1.688,0.018,-0.687,0.009
C3,0.098,1.643,0.118,0.111,1.639,0.118,0.845,-0.751,0.097,0.007
C4,1.180,0.859,0.863,1.148,0.853,0.864,-1.573,0.174,-1.157,0.024
C5,1.682,-0.290,0.438,1.673,-0.289,0.420,-0.278,-0.174,-0.980,0.010
C6,1.306,-0.922,-0.890,1.305,-0.913,-0.898,0.583,0.212,0.114,0.000
C7,0.674,-2.284,-0.648,0.657,-2.281,-0.636,-0.688,0.211,0.195,0.007
N8,-0.652,-2.249,-0.356,-0.659,-2.238,-0.326,-0.053,1.743,-0.034,0.009
O9,1.300,-3.318,-0.716,1.302,-3.311,-0.699,0.414,-0.371,-0.047,-0.001
C10,0.434,-0.035,-1.709,0.434,-0.017,-1.726,-0.693,1.152,-0.668,0.016
C11,-0.089,1.136,-1.278,-0.095,1.118,-1.272,0.161,-0.894,-0.101,0.007
H12,-1.126,-0.168,1.810,-1.118,-0.148,1.829,0.081,-0.042,0.225,0.002
H13,-2.638,0.313,1.482,-2.636,0.336,1.521,-0.979,0.098,0.451,0.009
H14,-1.087,2.241,1.807,-1.062,2.228,1.825,0.224,0.142,0.425,0.006
H15,-1.981,2.238,0.294,-1.959,2.196,0.309,0.882,-0.782,0.586,0.031
H16,0.422,2.667,0.088,0.441,2.683,0.056,0.232,0.690,-0.157,0.010
H17,1.408,1.239,1.812,1.462,1.245,1.825,0.615,0.472,1.232,0.026
H18,2.412,-0.806,1.009,2.406,-0.819,1.015,0.497,-0.419,0.475,0.003
H19,2.226,-1.163,-1.444,2.217,-1.158,-1.442,-0.200,0.132,0.143,0.001
H20,-1.147,-1.385,-0.088,-1.123,-1.363,-0.116,0.601,-0.443,-0.331,0.007
H21,-1.052,-3.084,-0.045,-1.085,-3.101,-0.040,-0.510,-1.353,0.367,0.021
H22,0.213,-0.338,-2.745,0.226,-0.340,-2.738,0.188,0.016,0.602,0.003
H23,-0.741,1.726,-1.924,-0.728,1.709,-1.922,0.225,-0.208,0.048,0.003

Sum of the work: 0.218 eV. Energy above the relaxed shape: 0.223 eV

N#C[C@@](O)(CS)CCO

atom,x (Å),y (Å),z (Å),x0 (Å),y0 (Å),z0 (Å),Fx (eV/Å),Fy (eV/Å),Fz (eV/Å),work (eV)
N1,-0.873,-0.120,2.564,-0.901,-0.146,2.590,-1.510,-0.485,7.368,0.123
C2,-0.657,-0.032,1.487,-0.656,-0.061,1.462,1.618,0.088,-7.777,0.097
C3,-0.377,0.069,0.016,-0.375,0.096,0.010,0.241,1.011,0.200,0.013
O4,-0.725,-1.099,-0.681,-0.735,-1.084,-0.674,-0.299,0.335,0.368,0.005
C5,-1.172,1.306,-0.472,-1.186,1.290,-0.505,-0.280,-1.331,-2.049,0.046
S6,-2.982,1.006,-0.483,-2.972,1.005,-0.463,0.548,0.206,0.716,0.010
C7,1.112,0.314,-0.202,1.120,0.327,-0.198,0.443,0.348,0.327,0.005
C8,1.983,-0.879,0.189,1.984,-0.867,0.190,0.342,-0.234,0.049,-0.001
O9,1.979,-1.948,-0.766,1.947,-1.906,-0.764,-0.631,0.628,0.640,0.024
H10,-1.690,-1.092,-0.674,-1.702,-1.127,-0.685,-0.208,-0.333,-0.208,0.008
H11,-0.884,2.178,0.052,-0.931,2.193,0.044,0.056,0.835,0.691,0.002
H12,-0.927,1.464,-1.558,-0.937,1.434,-1.556,-0.144,-0.186,0.965,0.004
H13,-3.098,1.010,0.870,-3.093,1.012,0.872,-0.101,-0.036,-0.441,-0.001
H14,1.288,0.537,-1.257,1.281,0.551,-1.253,-0.144,0.013,0.050,0.001
H15,1.409,1.213,0.395,1.411,1.199,0.390,-0.168,-0.710,-0.398,0.006
H16,1.707,-1.202,1.215,1.697,-1.228,1.183,0.138,-0.112,-0.540,0.009
H17,3.023,-0.585,0.193,3.023,-0.547,0.247,0.180,0.322,0.291,0.014
H18,1.044,-2.122,-0.898,1.024,-2.142,-0.890,-0.080,-0.363,-0.252,0.003

Sum of the work: 0.370 eV. Energy above the relaxed shape: 0.357 eV